Binding of pairs of molecules (calculated, isolated molecules, best geometry found, against the relaxed molecules far apart, from a machine-learned potential, ±0.004 eV):

pair: interaction energy (eV) | closest contact
- urea, NC(N)=O with chlorine, ClCl: -0.190 | O···Cl 2.60 Å
- NC(=O)[C@@H]1CS1 with acetylene, C#C: -0.211 | O···H 2.25 Å
- N[C@@H]1CN1C=O with methanethiol, CS: -0.215 | O···H 2.34 Å
- fluoroform, FC(F)F with urea, NC(N)=O: -0.271 | H···O 2.18 Å
- FC/C=C/P with acetic acid, CC(=O)O: -0.341 | F···H 1.83 Å
- OCN1CC1 with tetrahydrofuran, C1CCOC1: -0.382 | H···O 1.81 Å
- COCOCO with pyridine, c1ccncc1: -0.399 | H···N 1.88 Å
- NC(=S)CCCl with ethanol, CCO: -0.469 | H···O 1.88 Å